# Reaction thermochemistry (computed, isolated molecules, 298.15 K, from a machine-learned potential, ±2 kJ/mol)

| reaction | type | heat of reaction (kJ/mol) | Gibbs energy of reaction (kJ/mol) |
| --- | --- | --- | --- |
| O=C1C=C(Br)C(=O)O1 + hydrogen chloride, Cl = O=C1CC(Cl)(Br)C(=O)O1 | addition of hydrogen chloride to the C=C bond | -28.5 | 16.5 |
| O=C1C=C(Br)C(=O)O1 + bromine, BrBr = O=C1OC(=O)C(Br)(Br)C1Br | addition of bromine to the C=C bond | -53.2 | -4.7 |
| O=C1C=C(Br)C(=O)O1 + hydrogen chloride, Cl = O=C1C=C(Cl)C(=O)O1 + hydrogen bromide, Br | exchange of bromine for chlorine | 5.1 | 5.1 |
| O=C1C=C(Br)C(=O)O1 + hydrogen bromide, Br = O=C1OC(=O)C(Br)C1Br | addition of hydrogen bromide to the C=C bond | -41.4 | 5.1 |